## Geometry, computed (isolated molecules, Å, at the energy minimum)

28
C12H12O4
C 2.8451 -3.4257 1.2038
H -2.2651 2.2471 1.9300
H 4.3508 -2.7240 -0.1509
O 1.1793 0.0268 -2.5329
O -2.0823 3.6282 -1.5846
H 2.9103 -1.0359 -1.2053
C 1.5274 -3.2730 1.6281
H 1.1310 -3.9071 2.4083
O 0.3383 -0.5523 -0.4379
C 0.7155 -2.3047 1.0587
H 0.0808 2.3969 -1.9664
C 2.5282 -1.6341 -0.3932
O -3.8479 1.5354 0.7110
C -3.4330 2.7722 0.1300
H -3.9218 2.9781 2.2664
C 1.2200 -1.4826 0.0539
C -1.3111 1.5905 -0.6266
H -4.2274 3.4338 -0.1897
H 0.3626 -0.2267 -2.9735
C -2.2474 2.7323 -0.7818
H -1.5842 0.7840 0.0370
H -0.3075 -2.1677 1.3780
C 3.3341 -2.6063 0.1967
C 0.8506 0.4734 -1.2445
H 3.4779 -4.1788 1.6498
H 1.7891 0.8414 -0.8232
C -3.2513 2.5040 1.5626
C -0.1621 1.5747 -1.3039
SMILES: O=C(/C=C/[C@H](O)Oc1ccccc1)[C@@H]1CO1